Isomers of C5H4F3NO5, computed (gas phase, 298.15 K, machine-learned potential, ±0.6 kcal/mol):

{"isomer": "O=C(/C=C/[C@H](O)OC(F)(F)F)[N+](=O)[O-]", "delta_h_relative_to_the_lowest_isomer_listed_kcal_per_mol": 53.9}
{"isomer": "O=C(COC(F)(F)F)C(=O)C[N+](=O)[O-]", "delta_h_relative_to_the_lowest_isomer_listed_kcal_per_mol": 52.5}
{"isomer": "O=C(/C=C/OC(F)(F)F)OC[N+](=O)[O-]", "delta_h_relative_to_the_lowest_isomer_listed_kcal_per_mol": 45.6}
{"isomer": "O=C(/C=C(\\O)OC(F)(F)F)C[N+](=O)[O-]", "delta_h_relative_to_the_lowest_isomer_listed_kcal_per_mol": 39.5}
{"isomer": "O=C1OC[C@H]([N+](=O)[O-])[C@H]1OC(F)(F)F", "delta_h_relative_to_the_lowest_isomer_listed_kcal_per_mol": 37.8}
{"isomer": "O=C(CCC(=O)[N+](=O)[O-])OC(F)(F)F", "delta_h_relative_to_the_lowest_isomer_listed_kcal_per_mol": 30.9}
{"isomer": "O=C(C[N+](=O)[O-])OC(=O)CC(F)(F)F", "delta_h_relative_to_the_lowest_isomer_listed_kcal_per_mol": 30.2}
{"isomer": "O=C(O)CC(=O)O/N=C\\OC(F)(F)F", "delta_h_relative_to_the_lowest_isomer_listed_kcal_per_mol": 0.0}